# Geometry and vibrations of O=C(NCc1nnco1)[C@H]1C[C@H]1O, C7H9N3O3, calculated (gas phase, Å, at the energy minimum)

22
O=C(NCc1nnco1)[C@H]1C[C@H]1O
O -0.468 1.460 -1.210
C -0.199 0.975 -0.111
N 0.123 -0.331 0.011
C 0.157 -1.174 -1.157
C 0.591 -2.530 -0.740
N 0.922 -2.919 0.441
N 1.253 -4.279 0.322
C 1.085 -4.564 -0.917
O 0.665 -3.512 -1.666
C -0.233 1.759 1.139
C 0.179 3.224 1.040
C -1.256 2.889 1.197
O -2.169 3.076 0.178
H 0.370 -0.735 0.898
H -0.824 -1.228 -1.631
H 0.845 -0.776 -1.904
H 1.235 -5.507 -1.409
H -0.014 1.227 2.054
H 0.492 3.541 0.056
H 0.722 3.638 1.875
H -1.710 3.053 2.162
H -1.769 2.715 -0.628

Frequencies (harmonic, cm-1): 20, 52, 71, 80, 142, 185, 242, 244, 285, 297, 431, 442, 497, 524, 591, 648, 676, 686, 746, 774, 798, 834, 857, 909, 963, 976, 1000, 1024, 1027, 1041, 1060, 1102, 1118, 1125, 1141, 1154, 1223, 1237, 1247, 1260, 1307, 1367, 1400, 1457, 1459, 1504, 1512, 1559, 1571, 1635, 1702, 3050, 3082, 3146, 3180, 3198, 3248, 3303, 3627, 3657
Zero-point energy: 446.8 kJ/mol
Entropy at 298.15 K (vibrations below 60 cm^-1 counted as 60): 453.2 J/(mol K)
Rotational constants (GHz): 2.855, 0.311, 0.294